Relaxed molecules: computed positions (Å); atoms in the order of the SMILES, hydrogens last

C#CC[C@H]1C[C@@H]1/C=C\c1ccc(OC)cc1

Double bond: C7=C8
Triple bond: C1#C2
Aromatic bonds: C9:C10, C9:C16, C10:C11, C11:C12, C12:C15, C15:C16

Angles: C1–C2–C3 178°, C2–C3–C4 112°, C3–C4–C5 119°, C3–C4–C6 119°, C5–C4–C6 60°, C4–C5–C6 60°, C4–C6–C5 59°, C4–C6–C7 120°, C5–C6–C7 119°, C6–C7–C8 127°, C7–C8–C9 127°, C8–C9–C10 120°, C8–C9–C16 123°, C10–C9–C16 118°, C9–C10–C11 121°, C10–C11–C12 120°, C11–C12–O13 116°, C11–C12–C15 120°, O13–C12–C15 125°, C12–O13–C14 117°, C12–C15–C16 120°, C9–C16–C15 122°

atom x y z
C1 2.559 2.502 0.040
C2 2.873 1.531 -0.601
C3 3.220 0.355 -1.401
C4 2.163 0.028 -2.428
C5 1.992 -1.387 -2.881
C6 0.946 -0.752 -1.994
C7 -0.372 -0.431 -2.567
C8 -1.512 -0.224 -1.892
C9 -1.683 -0.206 -0.431
C10 -2.843 -0.750 0.138
C11 -3.040 -0.760 1.506
C12 -2.079 -0.204 2.352
O13 -2.358 -0.262 3.683
C14 -1.397 0.292 4.560
C15 -0.933 0.369 1.810
C16 -0.747 0.365 0.429
H17 2.287 3.359 0.604
H18 3.352 -0.502 -0.736
H19 4.181 0.523 -1.890
H20 1.985 0.802 -3.163
H21 1.725 -1.564 -3.912
H22 2.631 -2.138 -2.438
H23 0.947 -1.070 -0.959
H24 -0.415 -0.391 -3.651
H25 -2.416 -0.075 -2.471
H26 -3.597 -1.182 -0.509
H27 -3.931 -1.188 1.943
H28 -1.266 1.360 4.380
H29 -0.435 -0.213 4.461
H30 -1.785 0.138 5.562
H31 -0.185 0.828 2.438
H32 0.134 0.845 0.023

C#CCC(=O)[C@H](O)CC

Double bond: C4=O5
Triple bond: C1#C2

Angles: C1–C2–C3 179°, C2–C3–C4 114°, C3–C4–O5 121°, C3–C4–C6 119°, O5–C4–C6 120°, C4–C6–O7 110°, C4–C6–C8 111°, O7–C6–C8 111°, C6–C8–C9 113°

atom x y z
C1 -2.178 2.105 1.238
C2 -1.115 1.972 0.688
C3 0.180 1.802 0.036
C4 0.970 0.594 0.515
O5 2.173 0.653 0.630
C6 0.235 -0.701 0.794
O7 1.144 -1.680 1.223
C8 -0.528 -1.176 -0.445
C9 0.378 -1.411 -1.645
H10 -3.116 2.224 1.721
H11 0.030 1.678 -1.040
H12 0.808 2.679 0.178
H13 -0.488 -0.495 1.590
H14 2.015 -1.263 1.215
H15 -1.027 -2.106 -0.167
H16 -1.313 -0.454 -0.677
H17 1.165 -2.118 -1.394
H18 0.853 -0.488 -1.980
H19 -0.188 -1.813 -2.483

C[S@](=O)[C@@H]1O[C@H]1[N+](=O)[O-]

Double bonds: S2=O3, N7=O8

Angles: C1–S2–O3 107°, C1–S2–C4 93°, O3–S2–C4 106°, S2–C4–O5 114°, S2–C4–C6 117°, O5–C4–C6 58°, C4–O5–C6 62°, C4–C6–O5 60°, C4–C6–N7 117°, O5–C6–N7 115°, C6–N7–O8 115°, C6–N7–O9 118°, O8–N7–O9 127°

atom x y z
C1 -2.140 -0.328 -0.325
S2 -1.365 1.141 0.365
O3 -0.990 2.014 -0.764
C4 0.141 0.257 0.833
O5 1.240 1.100 1.143
C6 1.291 0.388 -0.053
N7 2.250 -0.747 -0.080
O8 2.631 -1.079 -1.190
O9 2.548 -1.268 0.979
H10 -3.096 -0.006 -0.730
H11 -2.300 -1.062 0.463
H12 -1.508 -0.723 -1.118
H13 0.029 -0.619 1.464
H14 1.271 0.931 -0.987

Cc1ccc(C2=C[C@H]2Oc2ccccc2)cc1

Double bond: C6=C7
Aromatic bonds: C2:C3, C2:C17, C3:C4, C4:C5, C5:C16, C10:C11, C10:C15, C11:C12, C12:C13, C13:C14, C14:C15, C16:C17

Angles: C1–C2–C3 120°, C1–C2–C17 121°, C3–C2–C17 118°, C2–C3–C4 121°, C3–C4–C5 120°, C4–C5–C6 121°, C4–C5–C16 119°, C6–C5–C16 120°, C5–C6–C7 152°, C5–C6–C8 144°, C7–C6–C8 64°, C6–C7–C8 63°, C6–C8–C7 53°, C6–C8–O9 116°, C7–C8–O9 120°, C8–O9–C10 117°, O9–C10–C11 124°, O9–C10–C15 116°, C11–C10–C15 120°, C10–C11–C12 119°, C11–C12–C13 121°, C12–C13–C14 119°, C13–C14–C15 120°, C10–C15–C14 120°, C5–C16–C17 120°, C2–C17–C16 121°

atom x y z
C1 -2.195 -2.563 4.824
C2 -1.441 -2.093 3.614
C3 -0.837 -3.016 2.754
C4 -0.124 -2.596 1.644
C5 0.007 -1.232 1.366
C6 0.744 -0.777 0.212
C7 1.412 -0.994 -0.891
C8 1.191 0.421 -0.515
O9 0.183 1.179 -1.164
C10 0.533 1.788 -2.331
C11 1.781 1.658 -2.936
C12 2.030 2.321 -4.137
C13 1.055 3.104 -4.735
C14 -0.190 3.228 -4.120
C15 -0.452 2.577 -2.926
C16 -0.595 -0.306 2.216
C17 -1.311 -0.736 3.327
H18 -2.874 -3.375 4.571
H19 -1.509 -2.933 5.587
H20 -2.776 -1.754 5.262
H21 -0.932 -4.075 2.960
H22 0.337 -3.320 0.985
H23 1.815 -1.674 -1.618
H24 1.994 1.059 -0.154
H25 2.550 1.047 -2.488
H26 3.001 2.215 -4.602
H27 1.258 3.613 -5.666
H28 -0.961 3.835 -4.574
H29 -1.411 2.661 -2.437
H30 -0.506 0.749 1.994
H31 -1.778 -0.009 3.977

O=C(O)/N=C/C=C/Cl

Double bonds: O1=C2, N4=C5, C6=C7

Angles: O1–C2–O3 123°, O1–C2–N4 127°, O3–C2–N4 110°, C2–N4–C5 114°, N4–C5–C6 121°, C5–C6–C7 120°, C6–C7–Cl8 123°

atom x y z
O1 2.483 0.968 0.527
C2 1.969 0.018 1.042
O3 2.577 -0.704 1.986
N4 0.666 -0.512 0.769
C5 0.016 0.146 -0.117
C6 -1.315 -0.255 -0.511
C7 -1.973 0.455 -1.433
Cl8 -3.549 0.061 -1.962
H9 1.967 -1.405 2.239
H10 0.462 1.024 -0.588
H11 -1.750 -1.128 -0.047
H12 -1.553 1.331 -1.906

C[S@](=O)C1=CC(=O)C=CC1=O

Double bonds: S2=O3, C4=C5, C6=O7, C8=C9, C10=O11

Angles: C1–S2–O3 107°, C1–S2–C4 96°, O3–S2–C4 106°, S2–C4–C5 118°, S2–C4–C10 119°, C5–C4–C10 122°, C4–C5–C6 120°, C5–C6–O7 121°, C5–C6–C8 118°, O7–C6–C8 121°, C6–C8–C9 121°, C8–C9–C10 121°, C4–C10–C9 117°, C4–C10–O11 121°, C9–C10–O11 122°

atom x y z
C1 0.481 -2.610 -0.605
S2 1.148 -1.682 0.785
O3 0.461 -2.173 1.999
C4 0.351 -0.127 0.376
C5 -0.563 0.363 1.224
C6 -1.197 1.674 0.967
O7 -2.053 2.120 1.709
C8 -0.757 2.428 -0.229
C9 0.171 1.937 -1.061
C10 0.798 0.622 -0.820
O11 1.645 0.170 -1.572
H12 0.838 -3.629 -0.480
H13 0.856 -2.182 -1.531
H14 -0.605 -2.579 -0.547
H15 -0.856 -0.190 2.108
H16 -1.230 3.388 -0.385
H17 0.510 2.468 -1.940